## Bond lengths and angles of C[Si](C)(C)CC(=O)/N=C\O (computed, gas phase, atoms numbered as in the SMILES, hydrogens last)

bond,length (Å)
C1-Si2,1.865
Si2-C3,1.863
Si2-C4,1.863
Si2-C5,1.902
C5-C6,1.480
C6=O7,1.236
C6-N8,1.399
N8=C9,1.291
C9-O10,1.313
C1-H11,1.091
C1-H12,1.091
C1-H13,1.091
C3-H14,1.091
C3-H15,1.091
C3-H16,1.091
C4-H17,1.090
C4-H18,1.091
C4-H19,1.090
C5-H20,1.090
C5-H21,1.089
C9-H22,1.084
O10-H23,0.998

angle,value (degrees)
C1-Si2-C3,110.7
C1-Si2-C4,110.4
C1-Si2-C5,106.9
C3-Si2-C4,110.8
C3-Si2-C5,108.2
C4-Si2-C5,109.8
Si2-C5-C6,111.5
C5-C6-O7,121.7
C5-C6-N8,114.3
O7-C6-N8,123.9
C6-N8-C9,117.1
N8-C9-O10,128.0